# Calculated reaction thermochemistry (gas phase, 298.15 K, ±0.03 eV)

reaction	type	reaction enthalpy (eV)	Gibbs energy of reaction (eV)
CP(C)C=CC=CC(C)(C)C + C -> CC(C)C + CC=CC=CP(C)C	exchange of groups with methane	0.191	0.094
CP(C)C=CC=CC(C)(C)C + Br -> CP(C)C=CCC(Br)C(C)(C)C	addition of hydrogen bromide to the C=C bond	-0.497	0.005
CP(C)C=CC=CC(C)(C)C + C=CC=C -> CP(C)C=CC1CC=CCC1C(C)(C)C	Diels-Alder reaction with 1,3-butadiene	-1.323	-0.632
CP(C)C=CC=CC(C)(C)C + C -> C=CC(C)(C)C + CC=CP(C)C	exchange of groups with methane	0.387	0.279
NCNS(=O)(=O)CCO + C -> CCO + CS(=O)(=O)NCN	exchange of groups with methane	0.161	0.019
NCNS(=O)(=O)CCO + ClCl -> NCNS(=O)(=O)C(Cl)CO + Cl	chlorination of a saturated carbon	-1.062	-1.067
NCNS(=O)(=O)CCO -> C=CS(=O)(=O)NCN + O	loss of water	0.553	0.024
NCNS(=O)(=O)CCO -> NCNS(=O)(=O)CC=O + [H][H]	loss of hydrogen from the alcohol	0.917	0.498
CC(=O)CC(N)CS(C)(=O)=O + [H][H] -> CC(O)CC(N)CS(C)(=O)=O	hydrogenation of the C=O bond	-0.526	-0.155
CC(=O)CC(N)CS(C)(=O)=O + O -> CC(O)(O)CC(N)CS(C)(=O)=O	hydration of the carbonyl group	-0.273	0.264
CC(=O)CC(N)CS(C)(=O)=O + CO -> COC(C)(O)CC(N)CS(C)(=O)=O	addition of methanol to the carbonyl group	-0.349	0.254
CC(=O)CC(N)CS(C)(=O)=O + C -> CC(=O)CC(C)N + CS(C)(=O)=O	exchange of groups with methane	0.163	0.036
CSCCC(C)OC(C)=O + OO -> CC(=O)OC(C)CCS(C)=O + O	oxidation of the sulfur atom with hydrogen peroxide	-2.295	-2.241
CSCCC(C)OC(C)=O + O -> CC(=O)O + CSCCC(C)O	hydrolysis of the C(=O)-O bond	0.121	0.072
CSCCC(C)OC(C)=O + ClCl -> CC(=O)OC(C)CCSCCl + Cl	chlorination of a saturated carbon	-1.206	-1.146
CSCCC(C)OC(C)=O + C -> CCCSC + CCOC(C)=O	exchange of groups with methane	0.287	0.147